**Reaction enthalpies from bond strengths, calculated (gas phase, 298.15 K, bond dissociation enthalpies in kJ/mol, ±2 kJ/mol)**

N#Cc1ccc(C(=S)Cc2ccncc2)cc1 + O → N#Cc1ccc(O)cc1 + S=CCc1ccncc1
Broken: C-C in N#Cc1ccc(C(=S)Cc2ccncc2)cc1 417.5, O-H in O 496.4
Formed: C-O in N#Cc1ccc(O)cc1 470.7, C-H in S=CCc1ccncc1 387.3
ΔH = 913.9 - 858.0 = 55.9 kJ/mol

CN(C)Cn1ncnn1 + C → CN(C)C + Cn1ncnn1
Broken: N-C in CN(C)Cn1ncnn1 327.0, C-H in C 438.0
Formed: N-C in CN(C)C 329.9, C-H in Cn1ncnn1 402.4
ΔH = 765.0 - 732.3 = 32.7 kJ/mol